# Calculated bond dissociation enthalpies (gas phase, 298.15 K, from a machine-learned potential, ±2 kJ/mol)

## C#Cc1cccnc1C(F)(F)F

bond: radicals formed | bond dissociation enthalpy (kJ/mol)
- C-C: C#Cc1[c]nccc1 + F[C](F)F | 427.5
- C-H: C#Cc1cc[c]nc1C(F)(F)F + [H] | 454.5
- C-H: C#Cc1c[c]cnc1C(F)(F)F + [H] | 476.4
- C-H: C#Cc1[c]ccnc1C(F)(F)F + [H] | 477.4
- C-F: C#Cc1cccnc1[C](F)F + [F] | 491.6
- C-H: [C]#Cc1cccnc1C(F)(F)F + [H] | 556.8
- C-C: [C]#C + FC(F)(F)c1[c]cccn1 | 577.4

## C#Cc1cccnc1CN

- C-N: C#Cc1cccnc1[CH2] + [NH2] | 310.4
- C-H: C#Cc1cccnc1[CH]N + [H] | 314.2
- C-C: C#Cc1[c]nccc1 + [CH2]N | 391.2
- N-H: C#Cc1cccnc1C[NH] + [H] | 417.2
- C-H: C#Cc1cc[c]nc1CN + [H] | 450.0
- C-H: C#Cc1[c]ccnc1CN + [H] | 473.5
- C-H: C#Cc1c[c]cnc1CN + [H] | 475.8
- C-H: [C]#Cc1cccnc1CN + [H] | 549.1
- C-C: [C]#C + NCc1[c]cccn1 | 585.5